Enthalpies of homolysis (calculated, gas phase, 298.15 K, ±0.5 kcal/mol):

Brc1nc[nH]n1:

bond,radicals formed,enthalpy of homolysis (kcal/mol)
C-H,Brc1n[c][nH]n1 + [H],118.8
N-H,BrC1=N[N]C=N1 + [H],105.2
C-Br,[Br] + [c]1nc[nH]n1,84.8

CCC1CCC(=O)C(C(C)C)C1:

bond,radicals formed,enthalpy of homolysis (kcal/mol)
C-H,[CH2]C(C)C1CC(CC)CCC1=O + [H],101.2
C-H,[CH2]CC1CCC(=O)C(C(C)C)C1 + [H],101.0
C-H,C[CH]C1CCC(=O)C(C(C)C)C1 + [H],98.7
C-H,CCC1[CH]CC(=O)C(C(C)C)C1 + [H],98.6
C-H,CCC1[CH]C(C(C)C)C(=O)CC1 + [H],97.9
C-H,CC[C]1CCC(=O)C(C(C)C)C1 + [H],97.4
C-H,CCC1CCC(=O)C([C](C)C)C1 + [H],96.2
C-H,CCC1C[CH]C(=O)C(C(C)C)C1 + [H],91.2
C-C,[CH3] + [CH2]C1CCC(=O)C(C(C)C)C1,89.5
C-H,CCC1CCC(=O)[C](C(C)C)C1 + [H],87.9
C-C,[CH2]C + CC(C)C1C[CH]CCC1=O,87.8
C-C,C[CH]C1CC(CC)CCC1=O + [CH3],87.3
C-C,CCC1C[CH]C(=O)CC1 + C[CH]C,78.0

CC(=O)Nc1cccc(C(C)=O)c1:

bond,radicals formed,enthalpy of homolysis (kcal/mol)
C-H,CC(=O)Nc1[c]ccc(C(C)=O)c1 + [H],113.3
C-H,CC(=O)Nc1c[c]cc(C(C)=O)c1 + [H],112.8
C-H,CC(=O)Nc1cc[c]c(C(C)=O)c1 + [H],112.7
C-H,CC(=O)Nc1[c]c(C(C)=O)ccc1 + [H],112.3
C-N,CC([NH])=O + CC(=O)c1c[c]ccc1,110.3
C-C,CC(=O)Nc1c[c]ccc1 + C[C]=O,98.4
C-H,[CH2]C(=O)Nc1cccc(C(C)=O)c1 + [H],98.0
N-H,CC(=O)[N]c1cccc(C(C)=O)c1 + [H],97.2
C-H,[CH2]C(=O)c1cccc(NC(C)=O)c1 + [H],96.6
C-C,[CH3] + CC(=O)c1cccc(N[C]=O)c1,88.3
C-C,CC(=O)Nc1cccc([C]=O)c1 + [CH3],85.5
C-N,C[C]=O + CC(=O)c1cccc([NH])c1,83.8